Calculated heats of reaction (isolated molecules, 298.15 K, ±3 kJ/mol)

| reaction | heat of reaction (kJ/mol) | ΔG (kJ/mol) |
| --- | --- | --- |
| COC(C)C=O + C#N -> COC(C)C(O)C#N | -66.6 | -18.6 |
| COC(C)C=O + CN -> CN=CC(C)OC + O | -25.1 | -19.5 |
| COC(C)C=O + O -> COC(C)C(O)O | -39.7 | 10.3 |
| COC(C)C=O + C -> CC + COCC=O | 27.1 | 22.4 |
| CCC(C)CCCc1ccccc1 + O[N+](=O)[O-] -> CCC(C)CCCc1ccccc1[N+](=O)[O-] + O | -120.1 | -113.8 |
| CCC(C)CCCc1ccccc1 + ClCl -> CCC(C)CCCc1ccc(Cl)cc1 + Cl | -123.5 | -122.1 |
| CCC(C)CCCc1ccccc1 + ClCl -> CC(Cl)C(C)CCCc1ccccc1 + Cl | -135.3 | -133.7 |
| CCC(C)CCCc1ccccc1 + O[N+](=O)[O-] -> CCC(C)CCCc1ccc([N+](=O)[O-])cc1 + O | -130.5 | -127.0 |